## Computed bonds broken and formed (isolated molecules, 298.15 K, bond dissociation enthalpies in kJ/mol, ±1.8 kJ/mol)

CCC(O)=CBr + C → CC + CC(O)=CBr; broken C-C in CCC(O)=CBr 325.1, C-H in C 438.0; formed C-C in CC 376.5, C-H in CC(O)=CBr 376.8; ΔH 763.1 - 753.3 = 9.8 kJ/mol